Tautomeric equilibria (calculated, isolated molecules, 298.15 K, ±0.7 kcal/mol)

| tautomer A | tautomer B | ΔH (A to B) (kcal/mol) | ΔG (A to B) (kcal/mol) | B at equilibrium (%) |
| --- | --- | --- | --- | --- |
| C=C(O)OC1CCC(F)C(=C(O)O)C1 | CC(=O)OC1CCC(F)C(C(=O)O)C1 | -51.2 | -52.0 | >99 |
| CC(=O)OC1CCC(F)C(=C(O)O)C1 | CC(=O)OC1CCC(F)C(C(=O)O)C1 | -22.9 | -22.8 | >99 |
| C=C(O)OC1CCC(F)C(C(=O)O)C1 | CC(=O)OC1CCC(F)C(C(=O)O)C1 | -28.2 | -29.0 | >99 |
| CC(=O)OC1CCC(N(C)C)CC1C(=N)O | CC(=O)OC1CCC(N(C)C)CC1C(N)=O | -12.2 | -11.8 | >99 |
| C=C(O)OC1CCC(N(C)C)CC1C(=N)O | CC(=O)OC1CCC(N(C)C)CC1C(N)=O | -40.9 | -40.9 | >99 |
| C=C(O)OC1CCC(N(C)C)CC1C(N)=O | CC(=O)OC1CCC(N(C)C)CC1C(N)=O | -25.1 | -25.8 | >99 |
| CC(=O)OC1CCC(N(C)C)CC1=C(N)O | CC(=O)OC1CCC(N(C)C)CC1C(N)=O | -21.1 | -20.8 | >99 |
| C=C(O)OC1CCC(S(C)(=O)=O)CC1C(C)C | CC(=O)OC1CCC(S(C)(=O)=O)CC1C(C)C | -27.9 | -28.8 | >99 |